**Computed geometry (isolated molecules, Å, at the energy minimum)**

NC(=O)[C@@]1([N+](=O)[O-])C[C@](CC(=O)c2nnc[nH]2)([N+](=O)[O-])CN[C@@H]1N, C10H14N8O6

38
NC(=O)[C@@]1([N+](=O)[O-])C[C@](CC(=O)c2nnc[nH]2)([N+](=O)[O-])CN[C@@H]1N
N 3.735 -0.413 -1.193
C 2.573 -0.312 -0.519
O 2.420 0.410 0.448
C 1.381 -1.129 -1.079
N 1.813 -2.586 -1.058
O 2.702 -2.909 -1.843
O 1.257 -3.350 -0.297
C 0.152 -0.967 -0.197
C -0.542 0.392 -0.391
C -0.630 1.212 0.882
C -1.506 0.578 1.927
O -1.968 -0.543 1.832
C -1.798 1.382 3.124
N -1.385 2.599 3.383
N -1.904 2.953 4.604
C -2.612 1.933 5.030
N -2.576 0.918 4.136
N -1.960 0.175 -0.919
O -2.169 -0.786 -1.645
O -2.784 1.035 -0.662
C 0.142 1.231 -1.491
N 0.469 0.507 -2.695
C 1.086 -0.808 -2.587
N 0.244 -1.769 -3.250
H 3.877 -1.167 -1.842
H 4.531 0.054 -0.796
H -0.546 -1.765 -0.426
H 0.440 -1.083 0.842
H -0.992 2.221 0.690
H 0.380 1.307 1.286
H -3.153 1.897 5.959
H -3.019 0.016 4.169
H 1.036 1.660 -1.043
H -0.510 2.062 -1.757
H -0.319 0.426 -3.320
H 2.043 -0.818 -3.107
H 0.718 -2.640 -3.435
H -0.627 -1.926 -2.759

Rotational constants (GHz): 0.465, 0.150, 0.139

NC(=O)[C@@]1([N+](=O)[O-])CCNc2ccncc21, C9H10N4O3

26
NC(=O)[C@@]1([N+](=O)[O-])CCNc2ccncc21
N 1.470 -2.651 0.863
C 0.899 -1.532 1.358
O 1.161 -1.074 2.449
C -0.154 -0.813 0.475
N -0.758 -1.857 -0.491
O -0.067 -2.198 -1.442
O -1.863 -2.303 -0.246
C -1.255 -0.270 1.372
C -2.202 0.631 0.602
N -1.443 1.729 0.036
C -0.219 1.498 -0.526
C 0.415 2.489 -1.290
C 1.671 2.248 -1.802
N 2.360 1.112 -1.612
C 1.750 0.178 -0.889
C 0.476 0.294 -0.334
H 1.349 -2.928 -0.095
H 2.200 -3.067 1.414
H -1.798 -1.089 1.834
H -0.755 0.296 2.155
H -2.945 1.041 1.283
H -2.729 0.060 -0.168
H -1.963 2.499 -0.345
H -0.077 3.435 -1.469
H 2.164 3.006 -2.396
H 2.312 -0.734 -0.737

Rotational constants (GHz): 0.775, 0.529, 0.442

NC(=O)[C@@]12C[C@@H](B(O)O)CCS[C@@H]1C[C@@H]1COC[C@H]12, C12H20BNO4S

39
NC(=O)[C@@]12C[C@@H](B(O)O)CCS[C@@H]1C[C@@H]1COC[C@H]12
N -0.140 -2.125 -0.964
C -0.641 -1.342 0.027
O -1.620 -1.687 0.668
C 0.116 -0.038 0.291
C 0.687 0.592 -0.985
C -0.314 0.842 -2.141
B -0.279 -0.307 -3.232
O -1.356 -0.754 -3.942
O 0.936 -0.853 -3.555
C -1.737 1.184 -1.687
C -1.911 2.480 -0.904
S -0.882 2.637 0.581
C -0.808 0.929 1.145
C -0.256 0.939 2.598
C 0.550 -0.343 2.649
C 1.732 -0.616 3.549
O 2.559 -1.517 2.781
C 2.115 -1.556 1.413
C 1.241 -0.326 1.299
H -0.558 -3.029 -1.093
H 0.703 -1.901 -1.460
H 1.513 -0.021 -1.352
H 1.135 1.536 -0.678
H 0.070 1.718 -2.685
H -2.187 -0.374 -3.659
H 0.854 -1.477 -4.280
H -2.157 0.357 -1.109
H -2.380 1.290 -2.568
H -1.644 3.335 -1.527
H -2.958 2.589 -0.619
H -1.814 0.516 1.151
H -1.065 1.003 3.321
H 0.404 1.799 2.747
H -0.130 -1.198 2.676
H 1.484 -1.108 4.487
H 2.293 0.299 3.761
H 2.998 -1.550 0.776
H 1.549 -2.475 1.236
H 1.900 0.552 1.281

Rotational constants (GHz): 0.513, 0.299, 0.228

NC(=O)[C@@]12C[C@@H](B(O)O)CCS[C@@H]1C[C@H]1COC[C@H]12, C12H20BNO4S

39
NC(=O)[C@@]12C[C@@H](B(O)O)CCS[C@@H]1C[C@H]1COC[C@H]12
N 2.358 0.373 0.744
C 1.113 0.830 0.998
O 0.950 1.823 1.698
C -0.094 0.068 0.431
C -1.122 1.119 -0.028
C -0.892 1.909 -1.336
B 0.536 2.536 -1.635
O 1.317 3.182 -0.728
O 0.983 2.520 -2.929
C -1.519 1.222 -2.557
C -0.877 -0.086 -2.984
S -1.017 -1.440 -1.793
C 0.303 -0.998 -0.629
C 0.613 -2.254 0.195
C -0.493 -2.271 1.248
C -0.139 -2.905 2.601
O -0.459 -1.934 3.588
C -0.134 -0.685 3.000
C -0.720 -0.779 1.588
H 2.542 -0.366 0.095
H 3.125 0.930 1.077
H -2.078 0.603 -0.125
H -1.222 1.814 0.805
H -1.492 2.821 -1.200
H 1.043 3.082 0.191
H 1.809 3.003 -3.008
H -2.576 1.035 -2.351
H -1.470 1.904 -3.409
H 0.178 0.052 -3.224
H -1.368 -0.466 -3.881
H 1.137 -0.674 -1.258
H 1.578 -2.151 0.698
H 0.651 -3.151 -0.421
H -1.398 -2.712 0.833
H 0.933 -3.137 2.644
H -0.702 -3.806 2.827
H -0.565 0.104 3.609
H 0.954 -0.559 2.979
H -1.784 -0.557 1.650

Rotational constants (GHz): 0.566, 0.303, 0.236

NC(=O)[C@@]12C[C@H](F)[C@@H](O)[C@]1(F)C[C@@H](NO)S[C@H]2N, C9H15F2N3O3S

33
NC(=O)[C@@]12C[C@H](F)[C@@H](O)[C@]1(F)C[C@@H](NO)S[C@H]2N
N 3.045 0.222 0.084
C 2.087 -0.382 0.787
O 2.291 -0.821 1.920
C 0.686 -0.571 0.143
C 0.143 -1.896 0.719
C -0.414 -1.566 2.109
F -1.688 -2.130 2.230
C -0.516 -0.031 2.232
O 0.340 0.538 3.175
C -0.307 0.440 0.768
F 0.201 1.727 0.697
C -1.698 0.425 0.136
C -1.825 0.485 -1.376
N -1.409 1.791 -1.882
O -2.030 1.980 -3.157
S -0.909 -0.864 -2.165
C 0.728 -0.556 -1.404
N 1.359 0.646 -1.945
H 3.927 0.360 0.545
H 2.805 0.643 -0.809
H 0.915 -2.660 0.761
H -0.675 -2.257 0.100
H 0.191 -1.965 2.917
H -1.525 0.226 2.552
H 1.220 0.169 3.022
H -2.211 -0.477 0.466
H -2.233 1.268 0.582
H -2.865 0.295 -1.652
H -1.844 2.504 -1.303
H -1.298 1.915 -3.774
H 1.320 -1.417 -1.720
H 1.462 0.527 -2.945
H 0.728 1.432 -1.813

Rotational constants (GHz): 0.585, 0.343, 0.299

NC(=O)[C@@]12C[C@@H](/N=C/c3ccccc3)CC[C@@H]1COCN2, C16H21N3O2

42
NC(=O)[C@@]12C[C@@H](/N=C/c3ccccc3)CC[C@@H]1COCN2
N -1.211 1.883 3.471
C -0.290 0.904 3.338
O 0.728 0.847 4.003
C -0.583 -0.102 2.207
C 0.069 0.505 0.957
C 0.115 -0.445 -0.235
N 0.849 0.204 -1.305
C 0.243 0.388 -2.407
C 0.884 1.018 -3.568
C 0.148 1.196 -4.739
C 0.730 1.787 -5.855
C 2.055 2.202 -5.804
C 2.796 2.025 -4.636
C 2.217 1.437 -3.523
C 0.821 -1.734 0.159
C 0.112 -2.386 1.337
C 0.037 -1.468 2.555
C -0.788 -2.117 3.659
O -2.151 -2.235 3.270
C -2.694 -0.951 3.052
N -2.039 -0.193 2.008
H -2.038 1.860 2.902
H -1.045 2.616 4.134
H 1.097 0.777 1.203
H -0.462 1.420 0.688
H -0.908 -0.687 -0.567
H -0.801 0.077 -2.546
H -0.884 0.870 -4.773
H 0.153 1.922 -6.759
H 2.512 2.661 -6.670
H 3.827 2.348 -4.599
H 2.775 1.292 -2.609
H 1.854 -1.490 0.421
H 0.853 -2.410 -0.697
H -0.898 -2.684 1.043
H 0.629 -3.303 1.624
H 1.042 -1.282 2.938
H -0.718 -1.530 4.583
H -0.437 -3.128 3.862
H -2.630 -0.375 3.981
H -3.737 -1.096 2.784
H -2.231 -0.623 1.113

Rotational constants (GHz): 0.748, 0.126, 0.122